Geometry and vibrations of COC(=O)c1cc(-c2ccc(C#N)cc2)[nH]n1, C12H9N3O2, computed (isolated molecules, Å, at the energy minimum):

Vibrational wavenumbers, cm⁻¹: 34, 40, 52, 77, 105, 131, 152, 163, 184, 227, 236, 313, 333, 396, 406, 440, 472, 520, 548, 558, 568, 579, 650, 666, 701, 743, 788, 795, 823, 846, 854, 863, 972, 977, 982, 992, 1027, 1039, 1080, 1130, 1168, 1186, 1201, 1210, 1223, 1225, 1283, 1300, 1325, 1342, 1426, 1443, 1469, 1478, 1497, 1507, 1518, 1543, 1602, 1622, 1666, 1780, 2281, 3066, 3148, 3183, 3185, 3198, 3212, 3214, 3279, 3662
Zero-point energy: 121.4 kcal/mol
Entropy at 298.15 K (vibrations below 60 cm^-1 counted as 60): 511.8 J/(mol K)
Rotational constants (GHz): 2.306, 0.163, 0.154

26
C12H9N3O2
H -3.826 -1.090 -2.684
N 2.169 -0.258 -0.832
C -3.631 0.873 0.079
N 0.908 -0.222 -1.268
H -1.827 1.341 1.131
C -2.020 -0.632 -1.618
H 6.378 -0.369 0.955
H -4.264 1.457 0.731
O 4.380 -0.244 0.755
C 2.057 -0.091 0.486
C -0.010 -0.022 -0.283
H 5.465 -1.046 2.334
O 3.114 0.063 2.587
H 0.739 -0.267 -2.257
C -3.383 -0.559 -1.855
C 5.527 -0.236 1.612
H 5.594 0.710 2.144
N -6.745 0.340 -1.438
C -4.193 0.196 -1.005
C -1.445 0.048 -0.541
C 0.717 0.067 0.886
H -1.405 -1.250 -2.260
C -5.605 0.274 -1.244
C 3.221 -0.081 1.394
C -2.266 0.801 0.304
H 0.352 0.196 1.888